Conformers (calculated, isolated molecules, atoms numbered as in the SMILES, hydrogens last, machine-learned potential, ±0.4 kJ/mol):

**C=C[C@H]1C(=O)OC[C@@H]1c1ccc(C)cc1**

conformer: shape, ΔE (kJ/mol)
- 1: C1-C2-C3-C4 -137°; C7-C8-C9-C10 -70°, 0.0
- 2: C1-C2-C3-C4 0°; C7-C8-C9-C10 -59°, 3.7
- 3: C1-C2-C3-C4 1°; C7-C8-C9-C10 144°, 5.3
- 4: C1-C2-C3-C4 -118°; C7-C8-C9-C10 -34°, 6.4
- 5: C1-C2-C3-C4 118°; C7-C8-C9-C10 -37°, 7.0

**O=S(=O)(Nc1ccns1)[C@H]1CNC[C@H]2NCNC[C@H]21**

- 1: O1-S2-N4-C5 169°; S2-N4-C5-C6 -29°; O1-S2-C10-C11 -62°; hydrogen bond N4-H···N17 1.91 Å, 0.0
- 2: O1-S2-N4-C5 44°; S2-N4-C5-C6 -36°; O1-S2-C10-C11 47°; hydrogen bond N4-H···N17 1.87 Å, 2.4
- 3: O1-S2-N4-C5 -50°; S2-N4-C5-C6 -148°; O1-S2-C10-C11 177°, 4.0
- 4: O1-S2-N4-C5 -151°; S2-N4-C5-C6 -82°; O1-S2-C10-C11 -43°, 14.6
- 5: O1-S2-N4-C5 158°; S2-N4-C5-C6 -132°; O1-S2-C10-C11 -70°, 16.7

**CS[C@]12CCO[C@H]1[C@H](C[C@H]1C[C@H](/C=N\O)[C@@H]3CCCC[C@H]3S1)CO2**

- 1: C1-S2-C3-C4 -70°; C7-C8-C9-C10 58°; C8-C9-C10-C11 63°; C11-C12-C13-N14 79°; C13-N14-O15-H41 -179°; C9 on C10 equatorial; C13 on C12 axial; C17 on C16 equatorial; C20 on C21 equatorial; C12 on C16 equatorial; S22 on C21 equatorial, 0.0
- 2: C1-S2-C3-C4 -71°; C7-C8-C9-C10 171°; C8-C9-C10-C11 -54°; C11-C12-C13-N14 78°; C13-N14-O15-H41 178°; C9 on C10 equatorial; C13 on C12 axial; C17 on C16 equatorial; C20 on C21 equatorial; C12 on C16 equatorial; S22 on C21 equatorial, 5.3
- 3: C1-S2-C3-C4 -71°; C7-C8-C9-C10 -84°; C8-C9-C10-C11 64°; C11-C12-C13-N14 132°; C13-N14-O15-H41 -178°; C9 on C10 equatorial; C13 on C12 axial; C17 on C16 equatorial; C20 on C21 equatorial; C12 on C16 equatorial; S22 on C21 equatorial, 13.8
- 4: C1-S2-C3-C4 57°; C7-C8-C9-C10 171°; C8-C9-C10-C11 79°; C11-C12-C13-N14 75°; C13-N14-O15-H41 177°; C9 on C10 equatorial; C13 on C12 axial; C17 on C16 equatorial; C20 on C21 equatorial; C12 on C16 equatorial; S22 on C21 equatorial, 17.6
- 5: C1-S2-C3-C4 -67°; C7-C8-C9-C10 67°; C8-C9-C10-C11 67°; C11-C12-C13-N14 160°; C13-N14-O15-H41 -178°, 32.9

**CS[C@]12CCO[C@H]1[C@H](C[C@@H]1C[C@H](/C=N/O)[C@H]3CCCC[C@H]3S1)CO2**

- 1: C1-S2-C3-C4 -64°; C7-C8-C9-C10 177°; C8-C9-C10-C11 74°; C11-C12-C13-N14 114°; C13-N14-O15-H41 180°, 0.0
- 2: C1-S2-C3-C4 -71°; C7-C8-C9-C10 169°; C8-C9-C10-C11 -164°; C11-C12-C13-N14 124°; C13-N14-O15-H41 180°, 2.4
- 3: C1-S2-C3-C4 -64°; C7-C8-C9-C10 171°; C8-C9-C10-C11 -158°; C11-C12-C13-N14 -13°; C13-N14-O15-H41 -179°, 4.2
- 4: C1-S2-C3-C4 63°; C7-C8-C9-C10 66°; C8-C9-C10-C11 -165°; C11-C12-C13-N14 116°; C13-N14-O15-H41 179°, 6.4
- 5: C1-S2-C3-C4 64°; C7-C8-C9-C10 66°; C8-C9-C10-C11 -167°; C11-C12-C13-N14 -15°; C13-N14-O15-H41 -179°, 10.7